Electron affinities of radicals, calculated (gas phase, 298.15 K, machine-learned potential, ±0.5 kcal/mol):

radical: anion | electron affinity (kcal/mol)
CCNC(=O)[CH]N: CCNC(=O)[CH-]N | 23.4
CCNC(=O)C[NH]: CCNC(=O)C[NH-] | 33.1
[CH2]C(=O)NC1CCC(=O)C(C2CC2)C1: [CH2-]C(=O)NC1CCC(=O)C(C2CC2)C1 | 40.9
CC(=O)NC1CCC(=O)[C](C2CC2)C1: CC(=O)NC1CCC(=O)[C-](C2CC2)C1 | 43.4
CC(=O)NC1C[CH]C(=O)C(C2CC2)C1: CC(=O)NC1C[CH-]C(=O)C(C2CC2)C1 | 45.4
CCNC(=O)[C](N)S(C)(=O)=O: CCNC(=O)[C-](N)S(C)(=O)=O | 45.6
[CH2]S(=O)(=O)C(N)C(=O)NCC: [CH2-]S(=O)(=O)C(N)C(=O)NCC | 57.3
CC[N]C(=O)CN: CC[N-]C(=O)CN | 64.0
CC(=O)[N]C1CCC(=O)C(C2CC2)C1: CC(=O)[N-]C1CCC(=O)C(C2CC2)C1 | 69.4
CC[N]C(=O)C(N)S(C)(=O)=O: CC[N-]C(=O)C(N)S(C)(=O)=O | 79.7